Geometry and vibrations, computed (isolated molecules, Å, at the energy minimum)

CC(C)(C)CC(=O)Nc1cccc(C(C)(C)C)c1, C16H25NO:

43
C16H25NO
H 0.8621 -5.0976 1.3959
C 3.0614 -2.4947 0.8586
H 1.8212 -2.8911 3.2589
H 3.7438 -2.7955 1.6551
C 0.5240 -1.2806 -0.1956
H 0.0184 3.3415 1.3655
C 0.0378 -3.5538 -0.8103
C 0.0315 1.6352 -0.8655
C -0.5163 2.9621 -1.3471
H -1.1313 2.8211 -2.2394
C 0.7210 -2.6528 0.0018
C -0.4659 4.1780 0.8672
O 0.9199 1.5623 -0.0350
C -1.9814 4.9205 -0.9616
C 1.8141 -4.6134 1.1774
C -2.4535 2.7965 0.2538
H -3.1028 2.4429 -0.5499
H 0.1671 -4.6177 -0.6837
H -2.5642 5.4975 -0.2430
C -1.3509 3.7060 -0.2839
H 0.1600 -3.0228 2.6642
C 1.1421 -2.5965 2.4574
H -1.2773 0.7396 -2.1179
H -2.0387 1.9273 0.7655
H -1.3508 -3.7995 -2.4296
H -1.6760 -1.3830 -2.7789
C -0.3332 -0.8223 -1.1900
H 0.3374 3.5808 -1.6271
H 1.0505 -1.5114 2.4725
H 1.0381 -0.5565 0.4122
H -1.2145 5.5757 -1.3771
H -2.6465 4.6181 -1.7722
H 3.0303 -1.4066 0.8324
C -0.8241 -3.0926 -1.8040
H -1.0675 4.7237 1.5955
H 2.5106 -4.8727 1.9750
H -3.0723 3.3410 0.9677
C -1.0114 -1.7370 -2.0005
N -0.5727 0.5436 -1.4294
C 1.6734 -3.0950 1.1085
H 2.2048 -5.0226 0.2455
H 0.3146 4.8472 0.5023
H 3.4672 -2.8449 -0.0910

Vibrational wavenumbers, cm⁻¹: 13, 26, 36, 50, 78, 101, 128, 173, 217, 231, 240, 242, 263, 275, 280, 290, 309, 319, 324, 329, 338, 362, 378, 388, 398, 417, 435, 473, 478, 532, 536, 563, 630, 656, 703, 715, 755, 795, 805, 840, 898, 907, 932, 935, 947, 952, 954, 956, 962, 964, 966, 984, 991, 1015, 1049, 1055, 1057, 1066, 1117, 1142, 1152, 1193, 1228, 1244, 1246, 1252, 1270, 1280, 1304, 1319, 1329, 1355, 1363, 1400, 1401, 1402, 1407, 1430, 1432, 1463, 1482, 1485, 1487, 1491, 1492, 1492, 1496, 1510, 1511, 1512, 1513, 1515, 1523, 1527, 1572, 1641, 1657, 1745, 3021, 3024, 3028, 3028, 3030, 3033, 3034, 3092, 3095, 3100, 3101, 3102, 3103, 3105, 3108, 3109, 3110, 3117, 3120, 3137, 3166, 3193, 3217, 3253, 3641
Zero-point energy: 1000 kJ/mol
Entropy at 298.15 K (vibrations below 60 cm^-1 counted as 60): 588.9 J/(mol K)
Rotational constants (GHz): 0.832, 0.193, 0.172

CC(C)(C)CC(=O)Nc1cccc(C(N)=O)c1, C13H18N2O2:

35
C13H18N2O2
C 1.5598 1.6088 -0.4662
H -2.4328 -2.7888 -1.1774
H -0.6637 -1.9572 2.0251
H 0.6091 2.0716 -0.2667
C 1.7499 0.2868 -0.0663
H -3.8487 -3.2999 0.8266
H 0.9218 4.0768 -0.2271
C -3.0836 -2.8490 1.4592
N 0.7647 -0.4594 0.6019
H -4.1307 -1.1106 -0.3493
H -3.8620 -0.2415 1.1656
H -1.1829 -1.5483 -1.1180
C -1.6879 -2.3190 -0.5348
C -3.3677 -0.6677 0.2921
C 3.7854 1.6386 -1.4203
H 0.9860 -1.4279 0.7515
H -1.8076 -0.7089 2.5256
C -0.4645 -0.0480 1.0471
H -3.5714 -2.4598 2.3539
C 3.9682 0.3215 -1.0195
C -2.3585 -1.7353 0.7068
C -1.3014 -1.1458 1.6648
H 3.1091 -1.3775 -0.0318
N 1.4125 4.4065 -1.0356
C 2.4412 3.7032 -1.5811
H -2.8898 0.1470 -0.2481
H -0.9538 -3.0820 -0.2652
C 2.9608 -0.3510 -0.3437
H -2.3901 -3.6347 1.7638
O -0.8691 1.0967 0.9423
H 4.8987 -0.1858 -1.2299
H 4.5509 2.1835 -1.9517
O 3.1986 4.1951 -2.3976
H 1.3654 5.3831 -1.2610
C 2.5840 2.2788 -1.1346

Vibrational wavenumbers, cm⁻¹: 15, 28, 38, 50, 81, 108, 151, 176, 215, 241, 247, 268, 284, 288, 291, 314, 346, 364, 386, 396, 415, 423, 436, 487, 531, 534, 558, 583, 626, 654, 697, 725, 763, 767, 806, 819, 905, 920, 928, 933, 952, 954, 959, 966, 989, 998, 1016, 1056, 1066, 1089, 1115, 1144, 1147, 1186, 1234, 1261, 1270, 1280, 1310, 1323, 1350, 1358, 1392, 1403, 1409, 1434, 1464, 1484, 1487, 1490, 1492, 1512, 1513, 1516, 1522, 1571, 1628, 1645, 1657, 1744, 1754, 3020, 3024, 3032, 3036, 3093, 3099, 3103, 3104, 3108, 3111, 3130, 3167, 3199, 3221, 3254, 3609, 3636, 3744
Zero-point energy: 775 kJ/mol
Entropy at 298.15 K (vibrations below 60 cm^-1 counted as 60): 555.4 J/(mol K)
Rotational constants (GHz): 0.977, 0.214, 0.189

CC(C)(C)CC(=O)Nc1cccc(CN)c1, C13H20N2O:

36
C13H20N2O
H 3.6262 3.3292 1.8090
C -1.1043 -0.9838 -0.2161
O -0.7045 0.3258 2.3757
C -2.3703 -0.8803 0.3614
C 1.6113 2.3781 0.2160
H 1.8556 3.4243 0.0299
C 0.2189 0.0989 1.6149
H 0.9110 -0.6528 -0.1309
C -0.9579 -1.5587 -1.4802
H -0.5093 -3.6926 -4.6195
H 2.2058 1.7700 -0.4698
H 4.0248 1.6850 1.3034
H -2.4812 -0.4426 1.3381
C 3.3859 2.2764 1.9611
H -0.6552 -4.1770 -3.0743
C 1.9086 2.0206 1.6708
H 1.2818 3.9403 2.4242
C -1.8922 -2.6266 -3.5574
H 1.2702 2.6594 3.6417
C 1.6398 0.5224 1.9223
C -3.4675 -1.3587 -0.3468
H 1.8145 0.3023 2.9757
H -4.4492 -1.2856 0.0999
N -0.6340 -3.3613 -3.6729
H -0.0052 2.7235 2.4318
H -2.7784 -3.2299 -3.7811
C 1.0577 2.8866 2.5964
N 0.0721 -0.5338 0.4092
C -2.0589 -2.0344 -2.1804
H 3.6292 2.0203 2.9932
H -1.8656 -1.8193 -4.2922
H 2.3501 -0.0649 1.3346
H 0.0239 -1.6500 -1.9283
H 0.5576 2.2331 -0.0242
C -3.3231 -1.9338 -1.6025
H -4.1882 -2.3103 -2.1324

Vibrational wavenumbers, cm⁻¹: 13, 34, 38, 50, 76, 135, 152, 185, 222, 234, 250, 266, 275, 284, 290, 312, 359, 365, 395, 421, 427, 436, 457, 535, 550, 569, 609, 655, 707, 721, 789, 799, 820, 857, 890, 901, 924, 933, 941, 953, 954, 965, 992, 1000, 1015, 1031, 1057, 1065, 1070, 1115, 1144, 1178, 1185, 1196, 1234, 1264, 1271, 1279, 1314, 1320, 1338, 1346, 1362, 1402, 1408, 1425, 1433, 1454, 1483, 1486, 1490, 1492, 1511, 1514, 1515, 1522, 1528, 1574, 1641, 1655, 1663, 1748, 2998, 3020, 3023, 3031, 3034, 3054, 3093, 3096, 3101, 3102, 3106, 3109, 3132, 3172, 3175, 3196, 3258, 3502, 3592, 3635
Zero-point energy: 825 kJ/mol
Entropy at 298.15 K (vibrations below 60 cm^-1 counted as 60): 546.0 J/(mol K)
Rotational constants (GHz): 1.070, 0.233, 0.206